Bond strengths (computed, isolated molecules, 298.15 K, some bonds left out, ±2 kJ/mol)

CCCC=CCOC:

| bond | radicals formed | bond dissociation enthalpy (kJ/mol) |
| --- | --- | --- |
| C-O | [CH2]C=CCCC + methoxy radical (C[O]) | 295 |
| C-C | ethyl radical ([CH2]C) + [CH2]C=CCOC | 311 |
| C-H | CCCC=C[CH]OC + hydrogen atom ([H]) | 339 |
| C-O | CCCC=CC[O] + methyl radical ([CH3]) | 351 |
| C-H | CC[CH]C=CCOC + hydrogen atom ([H]) | 358 |
| C-C | methyl radical ([CH3]) + [CH2]CC=CCOC | 376 |
| C-H | [CH2]OCC=CCCC + hydrogen atom ([H]) | 402 |
| C-C | [CH]=CCCC + [CH2]OC | 407 |
| C-H | C[CH]CC=CCOC + hydrogen atom ([H]) | 414 |
| C-C | [CH2]CC + [CH]=CCOC | 423 |
| C-H | [CH2]CCC=CCOC + hydrogen atom ([H]) | 425 |
| C-H | CCC[C]=CCOC + hydrogen atom ([H]) | 452 |
| C-H | CCCC=[C]COC + hydrogen atom ([H]) | 459 |

CCCC=CCOC(C)=O:

| bond | radicals formed | bond dissociation enthalpy (kJ/mol) |
| --- | --- | --- |
| C-O | [CH2]C=CCCC + CC([O])=O | 309 |
| C-C | ethyl radical ([CH2]C) + [CH2]C=CCOC(C)=O | 311 |
| C-H | CCCC=C[CH]OC(C)=O + hydrogen atom ([H]) | 350 |
| C-H | CC[CH]C=CCOC(C)=O + hydrogen atom ([H]) | 357 |
| C-C | methyl radical ([CH3]) + [CH2]CC=CCOC(C)=O | 376 |
| C-C | CCCC=CCO[C]=O + methyl radical ([CH3]) | 393 |
| C-H | [CH2]C(=O)OCC=CCCC + hydrogen atom ([H]) | 412 |
| C-H | C[CH]CC=CCOC(C)=O + hydrogen atom ([H]) | 414 |
| C-O | CCCC=CC[O] + acetyl radical (C[C]=O) | 419 |
| C-C | [CH]=CCCC + [CH2]OC(C)=O | 420 |
| C-C | [CH2]CC + [CH]=CCOC(C)=O | 424 |
| C-H | [CH2]CCC=CCOC(C)=O + hydrogen atom ([H]) | 425 |
| C-H | CCC[C]=CCOC(C)=O + hydrogen atom ([H]) | 453 |
| C-H | CCCC=[C]COC(C)=O + hydrogen atom ([H]) | 461 |

CCCC=CCOOC:

| bond | radicals formed | bond dissociation enthalpy (kJ/mol) |
| --- | --- | --- |
| O-O | CCCC=CC[O] + methoxy radical (C[O]) | 164 |
| C-O | [CH2]C=CCCC + CO[O] | 228 |
| C-O | CCCC=CCO[O] + methyl radical ([CH3]) | 281 |
| C-C | ethyl radical ([CH2]C) + [CH2]C=CCOOC | 312 |
| C-H | CC[CH]C=CCOOC + hydrogen atom ([H]) | 359 |
| C-C | methyl radical ([CH3]) + [CH2]CC=CCOOC | 379 |
| C-H | C[CH]CC=CCOOC + hydrogen atom ([H]) | 414 |
| C-H | [CH2]CCC=CCOOC + hydrogen atom ([H]) | 426 |
| C-C | [CH2]CC + [CH]=CCOOC | 427 |
| C-H | CCC[C]=CCOOC + hydrogen atom ([H]) | 454 |
| C-H | CCCC=[C]COOC + hydrogen atom ([H]) | 460 |

CCCC=CCOS(C)(=O)=O:

| bond | radicals formed | bond dissociation enthalpy (kJ/mol) |
| --- | --- | --- |
| C-O | [CH2]C=CCCC + CS([O])(=O)=O | 306 |
| C-C | ethyl radical ([CH2]C) + [CH2]C=CCOS(C)(=O)=O | 308 |
| C-S | CCCC=CCO[S](=O)=O + methyl radical ([CH3]) | 323 |
| O-S | CCCC=CC[O] + C[S](=O)=O | 341 |
| C-H | CC[CH]C=CCOS(C)(=O)=O + hydrogen atom ([H]) | 358 |
| C-H | CCCC=C[CH]OS(C)(=O)=O + hydrogen atom ([H]) | 358 |
| C-C | methyl radical ([CH3]) + [CH2]CC=CCOS(C)(=O)=O | 376 |
| C-H | C[CH]CC=CCOS(C)(=O)=O + hydrogen atom ([H]) | 415 |
| C-C | [CH]=CCCC + [CH2]OS(C)(=O)=O | 425 |
| C-H | [CH2]CCC=CCOS(C)(=O)=O + hydrogen atom ([H]) | 425 |
| C-C | [CH2]CC + [CH]=CCOS(C)(=O)=O | 426 |
| C-H | [CH2]S(=O)(=O)OCC=CCCC + hydrogen atom ([H]) | 440 |
| C-H | CCC[C]=CCOS(C)(=O)=O + hydrogen atom ([H]) | 454 |
| C-H | CCCC=[C]COS(C)(=O)=O + hydrogen atom ([H]) | 464 |

CCCC=CCS:

| bond | radicals formed | bond dissociation enthalpy (kJ/mol) |
| --- | --- | --- |
| C-S | [CH2]C=CCCC + sulfanyl radical ([SH]) | 254 |
| C-C | ethyl radical ([CH2]C) + [CH2]C=CCS | 309 |
| C-H | CCCC=C[CH]S + hydrogen atom ([H]) | 346 |
| C-H | CC[CH]C=CCS + hydrogen atom ([H]) | 357 |
| S-H | CCCC=CC[S] + hydrogen atom ([H]) | 366 |
| C-C | methyl radical ([CH3]) + [CH2]CC=CCS | 377 |
| C-C | [CH]=CCCC + [CH2]S | 399 |
| C-H | C[CH]CC=CCS + hydrogen atom ([H]) | 414 |
| C-H | [CH2]CCC=CCS + hydrogen atom ([H]) | 424 |
| C-C | [CH2]CC + [CH]=CCS | 424 |
| C-H | CCC[C]=CCS + hydrogen atom ([H]) | 453 |
| C-H | CCCC=[C]CS + hydrogen atom ([H]) | 462 |

CCCC=CCS(C)(=O)=O:

| bond | radicals formed | bond dissociation enthalpy (kJ/mol) |
| --- | --- | --- |
| C-S | [CH2]C=CCCC + C[S](=O)=O | 246 |
| C-S | CCCC=CC[S](=O)=O + methyl radical ([CH3]) | 302 |
| C-C | ethyl radical ([CH2]C) + [CH2]C=CCS(C)(=O)=O | 311 |
| C-H | CC[CH]C=CCS(C)(=O)=O + hydrogen atom ([H]) | 356 |
| C-H | CCCC=C[CH]S(C)(=O)=O + hydrogen atom ([H]) | 366 |
| C-C | methyl radical ([CH3]) + [CH2]CC=CCS(C)(=O)=O | 376 |
| C-H | C[CH]CC=CCS(C)(=O)=O + hydrogen atom ([H]) | 414 |
| C-H | [CH2]CCC=CCS(C)(=O)=O + hydrogen atom ([H]) | 425 |
| C-C | [CH2]CC + [CH]=CCS(C)(=O)=O | 426 |
| C-H | [CH2]S(=O)(=O)CC=CCCC + hydrogen atom ([H]) | 438 |
| C-C | [CH]=CCCC + [CH2]S(C)(=O)=O | 441 |
| C-H | CCC[C]=CCS(C)(=O)=O + hydrogen atom ([H]) | 453 |
| C-H | CCCC=[C]CS(C)(=O)=O + hydrogen atom ([H]) | 459 |